## Conformers (computed, isolated molecules, atoms numbered as in the SMILES, hydrogens last, from a machine-learned potential, ±0.004 eV)

### CN(/C=C\[Si](C)(C)C)CC1CCC1

| conformer | shape | ΔE (eV) |
| --- | --- | --- |
| 1 | C1-N2-C3-C4 9°; C3-C4-Si5-C6 71°; C1-N2-C9-C10 73°; N2-C9-C10-C11 -74° | 0.000 |
| 2 | C1-N2-C3-C4 5°; C3-C4-Si5-C6 -170°; C1-N2-C9-C10 64°; N2-C9-C10-C11 167° | 0.017 |
| 3 | C1-N2-C3-C4 -158°; C3-C4-Si5-C6 60°; C1-N2-C9-C10 -57°; N2-C9-C10-C11 -165° | 0.025 |
| 4 | C1-N2-C3-C4 -12°; C3-C4-Si5-C6 62°; C1-N2-C9-C10 97°; N2-C9-C10-C11 -49° | 0.038 |
| 5 | C1-N2-C3-C4 -4°; C3-C4-Si5-C6 -49°; C1-N2-C9-C10 88°; N2-C9-C10-C11 -53° | 0.043 |

### CN(/C=C\[Si](C)(C)C)C[C@@H]1CO1

| conformer | shape | ΔE (eV) |
| --- | --- | --- |
| 1 | C1-N2-C3-C4 -8°; C3-C4-Si5-C6 -172°; C1-N2-C9-C10 79°; N2-C9-C10-C11 22° | 0.000 |
| 2 | C1-N2-C3-C4 -9°; C3-C4-Si5-C6 55°; C1-N2-C9-C10 -66°; N2-C9-C10-C11 151° | 0.010 |
| 3 | C1-N2-C3-C4 -176°; C3-C4-Si5-C6 61°; C1-N2-C9-C10 80°; N2-C9-C10-C11 25° | 0.023 |
| 4 | C1-N2-C3-C4 1°; C3-C4-Si5-C6 67°; C1-N2-C9-C10 69°; N2-C9-C10-C11 -96° | 0.051 |
| 5 | C1-N2-C3-C4 -14°; C3-C4-Si5-C6 179°; C1-N2-C9-C10 72°; N2-C9-C10-C11 -101° | 0.054 |

### CN(/C=C/[Si](C)(C)C)CCCl

| conformer | shape | ΔE (eV) |
| --- | --- | --- |
| 1 | C1-N2-C3-C4 6°; C3-C4-Si5-C6 3°; C1-N2-C9-C10 72°; N2-C9-C10-Cl11 179° | 0.000 |
| 2 | C1-N2-C3-C4 4°; C3-C4-Si5-C6 122°; C1-N2-C9-C10 86°; N2-C9-C10-Cl11 -67° | 0.024 |
| 3 | C1-N2-C3-C4 160°; C3-C4-Si5-C6 122°; C1-N2-C9-C10 123°; N2-C9-C10-Cl11 176° | 0.038 |

### CN(/C=C\[Si](C)(C)C)CCCl

| conformer | shape | ΔE (eV) |
| --- | --- | --- |
| 1 | C1-N2-C3-C4 9°; C3-C4-Si5-C6 -173°; C1-N2-C9-C10 73°; N2-C9-C10-Cl11 -180° | 0.000 |
| 2 | C1-N2-C3-C4 -173°; C3-C4-Si5-C6 75°; C1-N2-C9-C10 75°; N2-C9-C10-Cl11 -174° | 0.012 |
| 3 | C1-N2-C3-C4 -9°; C3-C4-Si5-C6 171°; C1-N2-C9-C10 -61°; N2-C9-C10-Cl11 -62° | 0.017 |
| 4 | C1-N2-C3-C4 -9°; C3-C4-Si5-C6 70°; C1-N2-C9-C10 90°; N2-C9-C10-Cl11 -66° | 0.022 |
| 5 | C1-N2-C3-C4 -178°; C3-C4-Si5-C6 76°; C1-N2-C9-C10 87°; N2-C9-C10-Cl11 -69° | 0.046 |

### CN(/C=C/[Si](C)(C)C)CCc1ccccc1

| conformer | shape | ΔE (eV) |
| --- | --- | --- |
| 1 | C1-N2-C3-C4 7°; C3-C4-Si5-C6 0°; C1-N2-C9-C10 68°; N2-C9-C10-C11 60°; C9-C10-C11-C12 -104° | 0.000 |
| 2 | C1-N2-C3-C4 3°; C3-C4-Si5-C6 120°; C1-N2-C9-C10 90°; N2-C9-C10-C11 -56°; C9-C10-C11-C12 99° | 0.049 |
| 3 | C1-N2-C3-C4 8°; C3-C4-Si5-C6 5°; C1-N2-C9-C10 70°; N2-C9-C10-C11 178°; C9-C10-C11-C12 90° | 0.062 |

### CN(/C=C\[Si](C)(C)C)CCc1ccccc1

| conformer | shape | ΔE (eV) |
| --- | --- | --- |
| 1 | C1-N2-C3-C4 3°; C3-C4-Si5-C6 62°; C1-N2-C9-C10 -93°; N2-C9-C10-C11 58°; C9-C10-C11-C12 81° | 0.000 |
| 2 | C1-N2-C3-C4 2°; C3-C4-Si5-C6 -51°; C1-N2-C9-C10 69°; N2-C9-C10-C11 60°; C9-C10-C11-C12 80° | 0.014 |
| 3 | C1-N2-C3-C4 65°; C3-C4-Si5-C6 19°; C1-N2-C9-C10 -162°; N2-C9-C10-C11 55°; C9-C10-C11-C12 63° | 0.105 |